**Isomers (calculated, isolated molecules, 298.15 K)**

C9H8F3N (±0.2 kcal/mol):

isomer	enthalpy above the lowest of these (kcal/mol)
C/N=C/c1ccc(C(F)(F)F)cc1	0.0
C/N=C\c1ccc(C(F)(F)F)cc1	6.4

C5H4N4OS (±0.5 kcal/mol):

isomer	enthalpy above the lowest of these (kcal/mol)
C#CCC(=O)Nc1nnns1	64.3
CC(=O)Nc1nc(C#N)ns1	0.0

C6H7ClN4O (±0.2 kcal/mol):

isomer	enthalpy above the lowest of these (kcal/mol)
CO[C@H]1Nc2nnncc2[C@H]1Cl	1.7
CO[C@H]1Nc2nnncc2[C@@H]1Cl	0.0

C12H14O (±0.2 kcal/mol):

isomer	enthalpy above the lowest of these (kcal/mol)
C=CC/C=C\c1cccc(CO)c1	1.2
C=CC/C=C/c1cccc(CO)c1	0.0

C7H12O3S2 (±0.2 kcal/mol):

isomer	enthalpy above the lowest of these (kcal/mol)
C[S@](=O)[C@H]1C[C@@H]1/C=C/S(C)(=O)=O	0.5
C[S@](=O)[C@H]1C[C@H]1/C=C\S(C)(=O)=O	3.7
C[S@](=O)[C@H]1C[C@H]1/C=C/S(C)(=O)=O	3.0
C[S@](=O)[C@@H]1C[C@H]1/C=C/S(C)(=O)=O	0.0

C9H16O (±0.2 kcal/mol):

isomer	enthalpy above the lowest of these (kcal/mol)
CC(C)/C=C\OCC1CC1	1.3
CC(C)/C=C/OCC1CC1	0.0